Geometry and vibrations of CP(C)[C@H]1CC[C@@H](C(F)(F)F)CC1, C9H16F3P, calculated (gas phase, Å, at the energy minimum)

29
CP(C)[C@H]1CC[C@@H](C(F)(F)F)CC1
C 0.519 0.324 -0.096
H 3.025 0.761 -1.488
H 4.288 0.641 -0.248
H -0.599 1.905 0.871
C -2.183 -0.936 -0.374
H 3.141 2.845 0.957
H -1.050 -2.557 -1.248
C 2.150 2.497 0.667
H 1.192 -1.529 -0.993
H 1.430 2.944 1.350
H 3.376 -0.792 -0.699
H 0.422 -1.718 0.571
C 0.367 -1.173 -0.373
C -0.946 -1.483 -1.090
F -1.689 -1.858 1.780
F -2.841 -3.057 0.415
H -0.919 -1.020 -2.079
C -2.601 -1.794 0.799
C 3.304 0.283 -0.547
H 0.546 0.859 -1.056
H -3.036 -1.012 -1.052
C -0.676 0.828 0.715
H 1.940 2.838 -0.349
C -2.000 0.535 0.010
P 2.106 0.663 0.796
H -0.660 0.362 1.702
H -2.839 0.869 0.620
F -3.733 -1.338 1.356
H -2.035 1.112 -0.917

Frequencies (harmonic, cm-1): 43, 51, 51, 144, 147, 177, 203, 218, 240, 263, 274, 281, 305, 306, 393, 398, 441, 467, 540, 549, 590, 686, 716, 726, 761, 795, 816, 824, 864, 869, 910, 926, 931, 949, 964, 1026, 1057, 1084, 1099, 1122, 1155, 1158, 1202, 1208, 1223, 1269, 1303, 1313, 1328, 1329, 1333, 1353, 1377, 1384, 1384, 1403, 1441, 1466, 1472, 1476, 1486, 1489, 1496, 1500, 1510, 2971, 3021, 3023, 3036, 3037, 3046, 3047, 3062, 3088, 3090, 3096, 3098, 3110, 3110, 3130, 3130
Zero-point energy: 152.0 kcal/mol
Entropy at 298.15 K (vibrations below 60 cm^-1 counted as 60): 490.1 J/(mol K)
Rotational constants (GHz): 1.528, 0.353, 0.332